## Bond lengths and angles, calculated (isolated molecules, atoms numbered as in the SMILES, hydrogens last)

### O/N=C/[C@@H]1ONCC[C@H]2COCC[C@H]21

bond	length (Å)
O1-N2	1.401
N2=C3	1.271
C3-C4	1.499
C4-O5	1.426
O5-N6	1.440
N6-C7	1.458
C7-C8	1.520
C8-C9	1.533
C9-C10	1.525
C10-O11	1.415
O11-C12	1.417
C12-C13	1.517
C13-C14	1.530
C14-C4	1.535
C14-C9	1.538

angle	value (degrees)
O1-N2-C3	110.6
N2-C3-C4	121.2
C3-C4-O5	105.6
C3-C4-C14	114.2
O5-C4-C14	113.4
C4-O5-N6	108.4
O5-N6-C7	108.4
N6-C7-C8	111.4
C7-C8-C9	113.2
C8-C9-C10	111.5
C8-C9-C14	115.3
C10-C9-C14	107.6
C9-C10-O11	112.5
C10-O11-C12	110.3

### O/N=C\[C@@H]1ONCC[C@@H]2COCC[C@@H]21

bond	length (Å)
O1-N2	1.409
N2=C3	1.275
C3-C4	1.500
C4-O5	1.431
O5-N6	1.422
N6-C7	1.467
C7-C8	1.523
C8-C9	1.532
C9-C10	1.526
C10-O11	1.413
O11-C12	1.416
C12-C13	1.517
C13-C14	1.530
C14-C4	1.533
C14-C9	1.535

angle	value (degrees)
O1-N2-C3	110.8
N2-C3-C4	126.3
C3-C4-O5	105.7
C3-C4-C14	111.9
O5-C4-C14	110.1
C4-O5-N6	115.8
O5-N6-C7	113.1
N6-C7-C8	112.8
C7-C8-C9	112.8
C8-C9-C10	111.6
C8-C9-C14	114.7
C10-C9-C14	108.8
C9-C10-O11	112.5
C10-O11-C12	110.3

### C#CC(=O)OB(OC=O)c1cnccn1

bond	length (Å)
C1#C2	1.204
C2-C3	1.443
C3=O4	1.193
C3-O5	1.369
O5-B6	1.371
B6-O7	1.369
O7-C8	1.370
C8=O9	1.188
B6-C10	1.559
C10:C11	1.395
C11:N12	1.336
N12:C13	1.330
C13:C14	1.395
C14:N15	1.327
N15:C10	1.348

angle	value (degrees)
C1-C2-C3	178.5
C2-C3-O4	125.3
C2-C3-O5	111.9
O4-C3-O5	122.7
C3-O5-B6	123.0
O5-B6-O7	119.3
O5-B6-C10	122.3
O7-B6-C10	118.2
B6-O7-C8	122.9
O7-C8-O9	121.2
B6-C10-C11	122.6
B6-C10-N15	116.5
C11-C10-N15	120.9
C10-C11-N12	122.7

### O=C(OO)[C@@H]1CCC[C@H]1O

bond	length (Å)
O1=C2	1.212
C2-O3	1.341
O3-O4	1.439
C2-C5	1.496
C5-C6	1.533
C6-C7	1.551
C7-C8	1.539
C8-C9	1.517
C9-O10	1.406
C9-C5	1.530

angle	value (degrees)
O1-C2-O3	121.9
O1-C2-C5	125.9
O3-C2-C5	112.2
C2-O3-O4	110.8
C2-C5-C6	116.6
C2-C5-C9	111.8
C6-C5-C9	103.9
C5-C6-C7	104.4
C6-C7-C8	106.3
C7-C8-C9	104.5
C8-C9-O10	111.3
C8-C9-C5	102.0
O10-C9-C5	114.2